Geometry of CN(CF)[C@H]1N(C)[C@@H](CCO)N(CNN)C[C@]1(N)F, C10H24F2N6O, computed (isolated molecules, Å, at the energy minimum):

43
C10H24F2N6O
F 0.5515 -0.5988 -3.2072
C 0.3549 0.8804 -1.4095
H -1.5311 -0.7655 2.0886
H 1.7768 -1.4616 -1.2834
O -1.6223 1.3036 2.1146
C 0.8949 -2.5583 1.0603
H 0.6176 2.5237 1.4454
H 2.0401 2.0881 0.4666
H 0.7184 3.0156 -0.2433
H 1.9362 -0.1131 0.7224
H -1.3913 1.3563 1.1783
C 0.1298 2.7512 -2.9681
C 0.8277 -0.1439 0.8162
H -2.2961 2.8697 -2.1152
N -1.4067 -0.7188 -1.9558
H -1.6326 -1.6516 -2.2694
H -1.8310 -0.0411 -2.5738
C -1.6666 2.3667 -1.3818
H -1.4416 3.0781 -0.5837
H -0.6122 3.1924 -3.6299
C -0.0157 -0.5170 -1.9048
H 0.8656 -0.8348 2.8389
H 0.1519 -5.0076 2.1406
C -1.0379 0.0876 2.5558
C 0.4608 0.0150 2.2930
C 0.9502 2.2216 0.4577
C 0.6969 -1.5697 -1.0964
N 0.3606 -1.4339 0.3065
H -1.2150 0.0316 3.6286
H 0.3944 -2.5545 -1.4532
F 0.7636 3.8580 -2.3414
H 0.9437 0.9054 2.6927
N 0.2685 0.9872 0.0439
H 0.9072 2.2427 -3.5308
H 1.3881 1.0438 -1.7498
H 0.0313 -4.2614 3.5933
H 1.8358 -2.3202 1.5681
H -0.9510 -3.1318 1.6158
H 1.1128 -3.3680 0.3540
H -2.2221 1.5355 -0.9578
N -0.0568 -2.9882 2.0733
N -0.4814 1.8748 -2.0691
N 0.4318 -4.1888 2.6701

Rotational constants (GHz): 0.593, 0.257, 0.211